Proton affinity by substituent, computed (gas phase, 298.15 K, ±0.02 eV):

| substituent | molecule | product | proton affinity (eV) |
| --- | --- | --- | --- |
| cyano | CCCS(=O)(=O)NCC#N | CCCS(=O)(=[OH+])NCC#N | 8.175 |
| fluoro | CCCS(=O)(=O)NCF | CCCS(=O)(=[OH+])NCF | 8.237 |
| nitro | CCCS(=O)(=O)NC[N+](=O)[O-] | CCCS(=O)(=[OH+])NC[N+](=O)[O-] | 8.257 |
| chloro | CCCS(=O)(=O)NCCl | CCCS(=O)(=[OH+])NCCl | 8.269 |
| bromo | CCCS(=O)(=O)NCBr | CCCS(=O)(=[OH+])NCBr | 8.307 |
| trifluoromethyl | CCCS(=O)(=O)NCC(F)(F)F | CCCS(=O)(=[OH+])NCC(F)(F)F | 8.335 |
| ethynyl | C#CCNS(=O)(=O)CCC | C#CCNS(=O)(=[OH+])CCC | 8.483 |
| hydroxy | CCCS(=O)(=O)NCO | CCCS(=O)(=[OH+])NCO | 8.498 |
| acetoxy | CCCS(=O)(=O)NCOC(C)=O | CCCS(=O)(=[OH+])NCOC(C)=O | 8.502 |
| mercapto | CCCS(=O)(=O)NCS | CCCS(=O)(=[OH+])NCS | 8.515 |
| H | CCCS(=O)(=O)NC | CCCS(=O)(=[OH+])NC | 8.533 |
| vinyl | C=CCNS(=O)(=O)CCC | C=CCNS(=O)(=[OH+])CCC | 8.579 |
| methyl | CCCS(=O)(=O)NCC | CCCS(=O)(=[OH+])NCC | 8.584 |
| phenyl | CCCS(=O)(=O)NCc1ccccc1 | CCCS(=O)(=[OH+])NCc1ccccc1 | 8.618 |
| isopropyl | CCCS(=O)(=O)NCC(C)C | CCCS(=O)(=[OH+])NCC(C)C | 8.622 |
| ethyl | CCCNS(=O)(=O)CCC | CCCNS(=O)(=[OH+])CCC | 8.638 |
| methylthio | CCCS(=O)(=O)NCSC | CCCS(=O)(=[OH+])NCSC | 8.679 |
| methylsulfonyl | CCCS(=O)(=O)NCS(C)(=O)=O | CCCS(=O)(=[OH+])NCS(C)(=O)=O | 8.689 |
| methoxy | CCCS(=O)(=O)NCOC | CCCS(=O)(=[OH+])NCOC | 8.695 |
| tert-butyl | CCCS(=O)(=O)NCC(C)(C)C | CCCS(=O)(=[OH+])NCC(C)(C)C | 8.701 |
| cyclopropyl | CCCS(=O)(=O)NCC1CC1 | CCCS(=O)(=[OH+])NCC1CC1 | 8.712 |
| formyl | CCCS(=O)(=O)NCC=O | CCCS(=O)(=[OH+])NCC=O | 8.762 |
| carboxy | CCCS(=O)(=O)NCC(=O)O | CCCS(=O)(=[OH+])NCC(=O)O | 8.812 |
| benzyl | CCCS(=O)(=O)NCCc1ccccc1 | CCCS(=O)(=[OH+])NCCc1ccccc1 | 8.851 |
| acetyl | CCCS(=O)(=O)NCC(C)=O | CCCS(=O)(=[OH+])NCC(C)=O | 8.897 |
| hydroxymethyl | CCCS(=O)(=O)NCCO | CCCS(=O)(=[OH+])NCCO | 9.039 |